Enthalpies of isomers of C6H8BrN, computed (gas phase, 298.15 K, ±0.8 kJ/mol)

isomer: ΔH relative to the lowest isomer listed (kJ/mol)
- C#CCC/C(Br)=N\C: 23.9
- C#CCC/C(Br)=N/C: 0.0